# Calculated electron affinities of radicals (isolated molecules, 298.15 K, ±1.9 kJ/mol)

| radical | anion | electron affinity (kJ/mol) |
| --- | --- | --- |
| CN(CF)C(=O)[CH]N | CN(CF)C(=O)[CH-]N | 115.2 |
| CN(CF)C(=O)CC[NH] | CN(CF)C(=O)CC[NH-] | 132.2 |
| CN(CF)C(=O)C[NH] | CN(CF)C(=O)C[NH-] | 135.8 |
| CN(CF)C(=O)[CH]S | CN(CF)C(=O)[CH-]S | 166.4 |
| CN(CF)C(=O)[CH]F | CN(CF)C(=O)[CH-]F | 175.6 |
| CN(CF)C(=O)[CH]CN | CN(CF)C(=O)[CH-]CN | 186.4 |
| CN(CF)C(=O)[CH]Cl | CN(CF)C(=O)[CH-]Cl | 204.3 |
| CN(CF)C(=O)C[S] | CN(CF)C(=O)C[S-] | 256.7 |
| CN(CCl)C(=O)C[O] | CN(CCl)C(=O)C[O-] | 262.4 |